# Acidities of C=CCC1CCC(S)CC1 (computed, isolated molecules, 298.15 K, machine-learned potential, ±2 kJ/mol)

ion formed: atom, deprotonation enthalpy (kJ/mol)
C=CCC1CCC([S-])CC1: S, 1473